## Calculated isomers (gas phase, 298.15 K, ±0.03 eV)

### C17H23BrN2O2S

isomer	ΔH relative to the lowest isomer listed (eV)
COC(=O)[C@H]1C[C@@H](CN)[C@H]2CC[C@H](Sc3ccccn3)[C@@]2(Br)C1	0.000
CSc1cccnc1/C(=C/C1(Br)CCNCC1)CCOC(C)=O	0.753

### C12H15NO

isomer	ΔH relative to the lowest isomer listed (eV)
CN1C[C@H](Cc2ccccc2)CC1=O	0.000
CCC/C=C/c1cccc(C(N)=O)c1	0.225
C=Cc1cccc(C(=O)NCCC)c1	0.478
C=C[C@H](CC)NC(=O)c1ccccc1	0.588
C=CCNC(=O)c1cccc(CC)c1	0.589
CCNC(=O)c1cccc(C2CC2)c1	0.785
C[C@H](NC(=O)c1ccccc1)C1CC1	0.792
Cc1cccc(C(=O)NCC2CC2)c1	0.814
NCCC(=O)c1cccc(C2CC2)c1	1.370
NCc1cccc(C(=O)CC2CC2)c1	1.455
C=CCC(=O)c1cccc(N(C)C)c1	1.548
C=Cc1cccc(C(=O)CN(C)C)c1	1.581